Computed bonds broken and formed (isolated molecules, 298.15 K, bond dissociation enthalpies in kJ/mol, ±1.7 kJ/mol)

N#CCN + N → NCN + C#N; broken C-C in N#CCN 470, N-H in N 449; formed C-N in NCN 342, C-H in C#N 528; ΔH 919 - 870 = 49 kJ/mol

NCBr + F → NCF + Br; broken C-Br in NCBr 285, F-H in F 570; formed C-F in NCF 475, Br-H in Br 365; ΔH 855 - 840 = 15 kJ/mol

NCCN + CCl → CN + NCCCl; broken N-C in NCCN 363, C-Cl in CCl 350; formed N-C in CN 352, C-Cl in NCCCl 360; ΔH 713 - 712 = 1 kJ/mol

NCCl + CCl → CNCCl + Cl; broken N-H in NCCl 435, C-Cl in CCl 350; formed N-C in CNCCl 360, H-Cl in Cl 431; ΔH 785 - 791 = -6 kJ/mol